**Conformers (calculated, gas phase, atoms numbered as in the SMILES, hydrogens last, ±0.004 eV)**

C[C@@H](C[C@H](C)[C@H](N)Nc1ncno1)Oc1c(O)cccc1C#N:

conformer: shape | ΔE (eV)
- 1: C1-C2-C3-C4 161°; C2-C3-C4-C5 170°; C3-C4-C6-N7 178°; C4-C6-N7-H35 161°; C4-C6-N8-C9 -130°; hydrogen bond O17-H···N10 1.95 Å | 0.000
- 2: C1-C2-C3-C4 47°; C2-C3-C4-C5 -170°; C3-C4-C6-N7 45°; C4-C6-N7-H35 170°; C4-C6-N8-C9 -74° | 0.138
- 3: C1-C2-C3-C4 -65°; C2-C3-C4-C5 -57°; C3-C4-C6-N7 60°; C4-C6-N7-H35 51°; C4-C6-N8-C9 -67° | 0.195
- 4: C1-C2-C3-C4 -61°; C2-C3-C4-C5 -59°; C3-C4-C6-N7 61°; C4-C6-N7-H35 168°; C4-C6-N8-C9 92°; hydrogen bond N7-H···N10 2.27 Å | 0.229
- 5: C1-C2-C3-C4 -176°; C2-C3-C4-C5 -148°; C3-C4-C6-N7 -53°; C4-C6-N7-H35 175°; C4-C6-N8-C9 63°; hydrogen bond N7-H···N10 2.29 Å | 0.237

C[C@H](C[C@H](C)Oc1c(O)cccc1C#N)[C@@H](N)Nc1ncno1:

- 1: C1-C2-C3-C4 159°; C2-C3-C4-C5 -61°; C3-C4-O6-C7 -52°; C4-O6-C7-C8 137°; C7-C8-O9-H34 2°; hydrogen bond N18-H···N15 2.11 Å | 0.000
- 2: C1-C2-C3-C4 -179°; C2-C3-C4-C5 -145°; C3-C4-O6-C7 -180°; C4-O6-C7-C8 81°; C7-C8-O9-H34 56°; hydrogen bond O9-H···N20 1.78 Å | 0.042
- 3: C1-C2-C3-C4 -85°; C2-C3-C4-C5 175°; C3-C4-O6-C7 -179°; C4-O6-C7-C8 -121°; C7-C8-O9-H34 -2° | 0.081
- 4: C1-C2-C3-C4 172°; C2-C3-C4-C5 -164°; C3-C4-O6-C7 -179°; C4-O6-C7-C8 75°; C7-C8-O9-H34 19° | 0.114
- 5: C1-C2-C3-C4 58°; C2-C3-C4-C5 179°; C3-C4-O6-C7 175°; C4-O6-C7-C8 -116°; C7-C8-O9-H34 -4° | 0.114

O=C1OC[C@@H](CO)[C@@H]1B(O)O:

- 1: C4-C5-C6-O7 -166°; C5-C6-O7-H17 -46°; C5-C8-B9-O10 -140°; C8-B9-O10-H19 3°; C8-B9-O11-H20 178°; hydrogen bond O7-H···O11 1.95 Å; hydrogen bond O10-H···O1 1.92 Å | 0.000
- 2: C4-C5-C6-O7 60°; C5-C6-O7-H17 172°; C5-C8-B9-O10 36°; C8-B9-O10-H19 179°; C8-B9-O11-H20 4°; hydrogen bond O11-H···O1 1.95 Å | 0.030
- 3: C4-C5-C6-O7 -58°; C5-C6-O7-H17 -173°; C5-C8-B9-O10 38°; C8-B9-O10-H19 179°; C8-B9-O11-H20 4°; hydrogen bond O11-H···O1 1.94 Å | 0.044
- 4: C4-C5-C6-O7 63°; C5-C6-O7-H17 -179°; C5-C8-B9-O10 -149°; C8-B9-O10-H19 6°; C8-B9-O11-H20 -1°; hydrogen bond O10-H···O1 1.94 Å | 0.241